Reaction energies (computed, isolated molecules, 298.15 K, machine-learned potential, ±0.02 eV)

reaction: reaction enthalpy (eV), Gibbs energy of reaction (eV)
- C#CCC(=O)OCBr + chlorine (ClCl) → C#CCC(=O)OC(Cl)Br + hydrogen chloride (Cl): -1.081, -1.059
- C#CCC(=O)OCBr + chlorine (ClCl) → C#CC(Cl)C(=O)OCBr + hydrogen chloride (Cl): -0.950, -0.921
- C#CCC(=O)OCBr + water (O) → carboxymethylacetylene (C#CCC(=O)O) + OCBr: 0.018, -0.049
- C#CCC(=O)OCBr + methane (C) → ethylacetylene (C#CCC) + O=COCBr: 0.361, 0.268
- CSC1CN1 + chlorine (ClCl) → CSC1NC1Cl + hydrogen chloride (Cl): -1.248, -1.235
- CSC1CN1 + chlorine (ClCl) → CSC1(Cl)CN1 + hydrogen chloride (Cl): -1.241, -1.210
- CSC1CN1 + hydrogen peroxide (OO) → CS(=O)C1CN1 + water (O): -2.310, -2.230
- CSC(C)(C)C + chlorine (ClCl) → CC(C)(C)SCCl + hydrogen chloride (Cl): -1.170, -1.133
- CSC(C)(C)C + chlorine (ClCl) → CSC(C)(C)CCl + hydrogen chloride (Cl): -1.247, -1.219
- CSC(C)(C)C + hydrogen peroxide (OO) → CS(=O)C(C)(C)C + water (O): -2.295, -2.229
- CSC(C)(C)C + methane (C) → ethane (CC) + CSC(C)C: 0.218, 0.158